Calculated reaction energies (gas phase, 298.15 K, ±3 kJ/mol):

reaction: reaction enthalpy (kJ/mol)
CNC(=O)C(CCl)[N+](=O)[O-] + O -> CN + O=C(O)C(CCl)[N+](=O)[O-]: 47
COP(=O)(O)OCCCO + ClCl -> COP(=O)(O)OCCC(O)Cl + Cl: -124
CSCC=CCF + ClCl -> FCC=CCSCCl + Cl: -118
COP(=O)(CS(C)=O)OC + O -> CO + COP(=O)(O)CS(C)=O: -6
c1ccc(CC2=NNCC2)cc1 + O[N+](=O)[O-] -> O=[N+]([O-])c1ccccc1CC1=NNCC1 + O: -119
Cc1nccn1C=O + CN -> CN=Cn1ccnc1C + O: -4